Conformers (computed, isolated molecules, atoms numbered as in the SMILES, hydrogens last, from a machine-learned potential, ±0.4 kJ/mol)

O=C(O)CCC(=O)[C@@H](O)CCl

conformer,shape,ΔE (kJ/mol)
1,O1-C2-O3-H12 -1°; O1-C2-C4-C5 5°; C2-C4-C5-C6 65°; C4-C5-C6-O7 21°; C5-C6-C8-O9 -21°,0.0
2,O1-C2-O3-H12 1°; O1-C2-C4-C5 5°; C2-C4-C5-C6 -64°; C4-C5-C6-O7 -55°; C5-C6-C8-O9 -23°; hydrogen bond O9-H···O1 2.00 Å,0.1
3,O1-C2-O3-H12 -1°; O1-C2-C4-C5 -2°; C2-C4-C5-C6 70°; C4-C5-C6-O7 53°; C5-C6-C8-O9 30°; hydrogen bond O9-H···O1 2.01 Å,2.7
4,O1-C2-O3-H12 0°; O1-C2-C4-C5 -2°; C2-C4-C5-C6 178°; C4-C5-C6-O7 3°; C5-C6-C8-O9 -179°; hydrogen bond O9-H···O7 1.99 Å,2.7
5,O1-C2-O3-H12 1°; O1-C2-C4-C5 -7°; C2-C4-C5-C6 -66°; C4-C5-C6-O7 -17°; C5-C6-C8-O9 32°,3.2

C[P@@](CBr)[C@]1(Br)SCC[C@@H]1N

conformer,shape,ΔE (kJ/mol)
1,C1-P2-C3-Br4 -73°; C1-P2-C5-Br6 -47°; C9-C10-N11-H22 -69°,0.0
2,C1-P2-C3-Br4 -82°; C1-P2-C5-Br6 59°; C9-C10-N11-H22 49°,4.3
3,C1-P2-C3-Br4 -76°; C1-P2-C5-Br6 -53°; C9-C10-N11-H22 57°,4.4
4,C1-P2-C3-Br4 49°; C1-P2-C5-Br6 -171°; C9-C10-N11-H22 -71°,7.9
5,C1-P2-C3-Br4 -71°; C1-P2-C5-Br6 76°; C9-C10-N11-H22 60°,8.4

C[P@@](CBr)[C@]1(Br)SCC[C@H]1N

conformer,shape,ΔE (kJ/mol)
1,C1-P2-C3-Br4 -168°; C1-P2-C5-Br6 77°; C9-C10-N11-H22 70°,0.0
2,C1-P2-C3-Br4 -76°; C1-P2-C5-Br6 69°; C9-C10-N11-H22 -180°,1.4
3,C1-P2-C3-Br4 -73°; C1-P2-C5-Br6 -42°; C9-C10-N11-H22 -171°,4.5
4,C1-P2-C3-Br4 -75°; C1-P2-C5-Br6 -48°; C9-C10-N11-H22 -177°,9.5
5,C1-P2-C3-Br4 48°; C1-P2-C5-Br6 86°; C9-C10-N11-H22 64°,10.8

CC(=O)c1[nH]cc([Si](C)(C)C)c1CO

conformer,shape,ΔE (kJ/mol)
1,C1-C2-C4-N5 180°; C6-C7-Si8-C9 124°; C7-C12-C13-O14 102°; C12-C13-O14-H31 -48°,0.0
2,C1-C2-C4-N5 -5°; C6-C7-Si8-C9 119°; C7-C12-C13-O14 -120°; C12-C13-O14-H31 -69°; hydrogen bond O14-H···O3 1.96 Å,4.5
3,C1-C2-C4-N5 -179°; C6-C7-Si8-C9 121°; C7-C12-C13-O14 102°; C12-C13-O14-H31 -177°,6.8

C=C[C@@H](OC(=O)CC(F)F)[S@](C)=O

conformer,shape,ΔE (kJ/mol)
1,C1-C2-C3-O4 5°; C2-C3-O4-C5 -140°; C3-O4-C5-O6 15°; O4-C5-C7-C8 -33°; C5-C7-C8-F9 -178°,0.0
2,C1-C2-C3-O4 128°; C2-C3-O4-C5 -158°; C3-O4-C5-O6 1°; O4-C5-C7-C8 156°; C5-C7-C8-F9 172°,1.0
3,C1-C2-C3-O4 3°; C2-C3-O4-C5 -130°; C3-O4-C5-O6 1°; O4-C5-C7-C8 137°; C5-C7-C8-F9 178°,1.0
4,C1-C2-C3-O4 129°; C2-C3-O4-C5 -155°; C3-O4-C5-O6 4°; O4-C5-C7-C8 57°; C5-C7-C8-F9 62°,2.5
5,C1-C2-C3-O4 2°; C2-C3-O4-C5 -139°; C3-O4-C5-O6 15°; O4-C5-C7-C8 -179°; C5-C7-C8-F9 -76°,2.7

C#C/C=C\Cc1ccccc1

conformer,shape,ΔE (kJ/mol)
1,C3-C4-C5-C6 -114°; C4-C5-C6-C7 62°,0.0
2,C3-C4-C5-C6 117°; C4-C5-C6-C7 99°,0.4